# Isomers (computed, gas phase, 298.15 K)

## C10H11F3N2 (±0.2 kcal/mol)

isomer: relative enthalpy (kcal/mol)
- C/N=C(/Cc1ccc(N)cc1)C(F)(F)F: 1.5
- C/N=C(\Cc1ccc(N)cc1)C(F)(F)F: 0.0

## C14H23N7O2 (±0.3 kcal/mol)

- CN[C@]12CC[C@H](NN/C=N/O)[C@@H]1O[C@H](Cc1cncnc1)NC2: 3.9
- CN[C@]12CC[C@@H](NN/C=N/O)[C@H]1O[C@@H](Cc1cncnc1)NC2: 2.6
- CN[C@]12CC[C@H](NN/C=N\O)[C@@H]1O[C@@H](Cc1cncnc1)NC2: 2.4
- CN[C@]12CC[C@H](NN/C=N\O)[C@@H]1O[C@H](Cc1cncnc1)NC2: 0.0

## C7H11NO6 (±0.6 kcal/mol)

- CC(=O)OCCO[C@]1([N+](=O)[O-])CCO1: 98.6
- COC(=O)CC(=O)O[C@H](C)C[N+](=O)[O-]: 65.2
- COC(=O)[C@H](N)C(=O)OCOC(C)=O: 4.9
- COC(=O)[C@H](O)C(=O)OCNC(C)=O: 0.0

## C3H4BrNO2 (±0.17 kcal/mol)

- O=C(O)C/N=C/Br: 3.5
- O=C(O)C/N=C\Br: 0.0

## C17H18S (±0.3 kcal/mol)

- CSC/C=C\c1cccc(Cc2ccccc2)c1: 0.2
- CSC/C=C/c1cccc(Cc2ccccc2)c1: 0.0

## C10H8FNO3 (±0.2 kcal/mol)

- O=C[C@H](/C=C/F)c1ccc([N+](=O)[O-])cc1: 1.2
- O=C[C@H](/C=C\F)c1ccc([N+](=O)[O-])cc1: 0.0

## C9H7Cl2N5O4 (±0.3 kcal/mol)

- O=[N+]([O-])[C@H]1O[C@@H](Cl)O[C@]1(Cl)/C=N\[C@H]1Cc2nncnc21: 5.5
- O=[N+]([O-])[C@H]1O[C@H](Cl)O[C@@]1(Cl)/C=N\[C@@H]1Cc2nncnc21: 3.4
- O=[N+]([O-])[C@H]1O[C@@H](Cl)O[C@]1(Cl)/C=N/[C@@H]1Cc2nncnc21: 1.3
- O=[N+]([O-])[C@H]1O[C@H](Cl)O[C@]1(Cl)/C=N/[C@@H]1Cc2nncnc21: 0.0

## C12H11NO (±0.2 kcal/mol)

- C#CC[C@H]1NC(=O)[C@@H]1c1ccccc1: 0.3
- C#CC[C@H]1NC(=O)[C@H]1c1ccccc1: 0.0